# Bonds broken and formed, calculated (isolated molecules, 298.15 K, bond dissociation enthalpies in kcal/mol, ±0.5 kcal/mol)

COC=CC(O)C(C)(C)C + Cl -> COC=CCl + CC(C)(C)CO: ΔH 13.1 kcal/mol
  broken: C-C in COC=CC(O)C(C)(C)C 99.3, Cl-H in Cl 103.0
  formed: C-Cl in COC=CCl 93.5, C-H in CC(C)(C)CO 95.7